## Heats of reaction (calculated, gas phase, 298.15 K, ±3 kJ/mol)

reaction	reaction enthalpy (kJ/mol)	ΔG (kJ/mol)
CC(=O)Nc1nn[nH]n1 + C (methane) → CC (ethane) + O=CNc1nn[nH]n1	35	31
CC(=O)Nc1nn[nH]n1 + ClCl (chlorine) → O=C(CCl)Nc1nn[nH]n1 + Cl (hydrogen chloride)	-102	-100
CC(=O)Nc1nn[nH]n1 + O (water) → CC(=O)O (acetic acid) + Nc1nn[nH]n1	-7	-14